Isomers (computed, gas phase, 298.15 K)

C6H16N2OSi (±0.02 eV)

| isomer | ΔH relative to the lowest isomer listed (eV) |
| --- | --- |
| C[Si](C)(C)CNC(=O)CN | 1.341 |
| CCNC(=O)N[Si](C)(C)C | 0.000 |

C11H10N2O2 (±0.03 eV)

| isomer | ΔH relative to the lowest isomer listed (eV) |
| --- | --- |
| Nc1ccc(-c2cc([C@H]3CO3)on2)cc1 | 3.317 |
| COC(=O)c1cc(-c2ccccc2)[nH]n1 | 1.087 |
| CC(=O)Oc1cc(-c2ccccc2)[nH]n1 | 1.055 |
| O=C(O)c1cc(Cc2ccccc2)[nH]n1 | 0.647 |
| COC(=O)c1nc(-c2ccccc2)c[nH]1 | 0.485 |
| COC(=O)c1c[nH]c(-c2ccccc2)n1 | 0.483 |
| NC(=O)c1coc(Cc2ccccc2)n1 | 0.454 |
| CC(=O)Oc1c[nH]c(-c2ccccc2)n1 | 0.450 |
| CC(=O)Oc1nc(-c2ccccc2)c[nH]1 | 0.426 |
| OCc1nc(O)cc(-c2ccccc2)n1 | 0.422 |
| O=C(O)c1nc(Cc2ccccc2)c[nH]1 | 0.038 |
| O=C(O)c1c[nH]c(Cc2ccccc2)n1 | 0.000 |

C6H14N2 (±0.008 eV)

| isomer | ΔH relative to the lowest isomer listed (eV) |
| --- | --- |
| N[C@H]1CCCC[C@H]1N | 0.040 |
| N[C@H]1CCCC[C@@H]1N | 0.000 |

C7H13OP (±0.018 eV)

| isomer | ΔH relative to the lowest isomer listed (eV) |
| --- | --- |
| COC=C=CCP(C)C | 1.560 |
| COCCC#CP(C)C | 1.446 |
| C=CO[C@H](C=C)P(C)C | 1.006 |
| C=COC/C=C/P(C)C | 0.965 |
| C=C(/C=C/P(C)C)CO | 0.557 |
| C=C(C)C[P@H]CC(C)=O | 0.000 |

C5H11NO (±0.014 eV)

| isomer | ΔH relative to the lowest isomer listed (eV) |
| --- | --- |
| CCCOC(C)=N | 0.358 |
| CCCN(C)C=O | 0.146 |
| CCN(C)C(C)=O | 0.000 |

C19H32N2O2 (±0.014 eV)

| isomer | ΔH relative to the lowest isomer listed (eV) |
| --- | --- |
| C#C[C@H]1C[C@]2(NO)OCCC[C@H]2[C@@H]1CNC(C)(C)C1CCCC1 | 0.189 |
| C#C[C@H]1C[C@@]2(NO)OCCC[C@H]2[C@H]1CNC(C)(C)C1CCCC1 | 0.079 |
| C#C[C@H]1C[C@]2(NO)OCCC[C@@H]2[C@@H]1CNC(C)(C)C1CCCC1 | 0.072 |
| C#C[C@H]1C[C@@]2(NO)OCCC[C@H]2[C@@H]1CNC(C)(C)C1CCCC1 | 0.000 |

C10H14BN4O4P (±0.013 eV)

| isomer | ΔH relative to the lowest isomer listed (eV) |
| --- | --- |
| CP(C)[C@H]1[C@@H](C#Cc2nnc[nH]2)C[C@]1(B(O)O)[N+](=O)[O-] | 0.099 |
| CP(C)[C@H]1[C@@H](C#Cc2nnc[nH]2)C[C@@]1(B(O)O)[N+](=O)[O-] | 0.064 |
| CP(C)[C@H]1[C@H](C#Cc2nnc[nH]2)C[C@@]1(B(O)O)[N+](=O)[O-] | 0.050 |
| CP(C)[C@H]1[C@H](C#Cc2nnc[nH]2)C[C@]1(B(O)O)[N+](=O)[O-] | 0.000 |

C12H14ClO2P (±0.011 eV)

| isomer | ΔH relative to the lowest isomer listed (eV) |
| --- | --- |
| CP(C)COC(=O)/C=C\c1ccc(Cl)cc1 | 0.182 |
| CP(C)COC(=O)/C=C/c1ccc(Cl)cc1 | 0.000 |